# Computed electron affinities of radicals (isolated molecules, 298.15 K, ±2 kJ/mol)

| radical | anion | electron affinity (kJ/mol) |
| --- | --- | --- |
| CC[N]C(=O)CS(C)(=O)=O | CC[N-]C(=O)CS(C)(=O)=O | 320 |
| CCNC(=O)[CH]S(C)(=O)=O | CCNC(=O)[CH-]S(C)(=O)=O | 291 |
| [CH2]S(=O)(=O)CC(=O)NCC | [CH2-]S(=O)(=O)CC(=O)NCC | 257 |